# Conformers (calculated, isolated molecules, atoms numbered as in the SMILES, hydrogens last, ±0.004 eV)

## O=C1O[C@H](Br)C[C@H]1F

conformer: shape; relative energy (eV)
1: differs in other angles; 0.000
2: differs in other angles; 0.078

12
O=C1O[C@H](Br)C[C@H]1F conformer 1, 0.000 eV
O -0.251 1.194 -2.328
C -0.166 0.746 -1.233
O -0.813 1.291 -0.152
C -0.525 0.551 1.008
Br 0.913 1.424 2.014
C -0.091 -0.828 0.539
C 0.602 -0.486 -0.762
F 0.524 -1.482 -1.694
H -1.387 0.581 1.661
H -0.980 -1.418 0.308
H 0.524 -1.352 1.261
H 1.650 -0.220 -0.621

12
O=C1O[C@H](Br)C[C@H]1F conformer 2, 0.078 eV
O -1.043 2.354 -0.642
C -0.620 1.308 -0.267
O -0.193 1.093 1.013
C 0.293 -0.232 1.163
Br 1.889 -0.198 2.247
C 0.550 -0.751 -0.245
C -0.484 -0.001 -1.045
F -1.709 -0.645 -0.965
H -0.429 -0.815 1.724
H 1.546 -0.451 -0.567
H 0.451 -1.830 -0.325
H -0.250 0.167 -2.091

## O=C1O[C@H](Br)C[C@@H]1F

1: differs in other angles; 0.000
2: differs in other angles; 0.029

12
O=C1O[C@H](Br)C[C@@H]1F conformer 1, 0.000 eV
O -1.991 0.980 -1.438
C -1.066 0.626 -0.782
O -0.073 1.477 -0.380
C 0.937 0.783 0.314
Br 2.460 0.472 -0.864
C 0.307 -0.522 0.791
C -0.770 -0.774 -0.238
F -0.302 -1.545 -1.281
H 1.314 1.426 1.098
H 1.014 -1.340 0.870
H -0.157 -0.346 1.762
H -1.673 -1.236 0.148

12
O=C1O[C@H](Br)C[C@@H]1F conformer 2, 0.029 eV
O -0.790 -0.576 -2.452
C -0.551 -0.258 -1.334
O -0.711 1.018 -0.867
C -0.246 1.121 0.471
Br 0.756 2.759 0.669
C 0.598 -0.116 0.735
C -0.060 -1.126 -0.181
F 0.795 -2.094 -0.623
H -1.098 1.225 1.135
H 0.614 -0.393 1.784
H 1.616 0.050 0.386
H -0.923 -1.612 0.278

## SC/C=C/C1CC1

conformer: shape | relative energy (eV)
1: H8-S1-C2-C3 57°; S1-C2-C3-C4 -117°; C3-C4-C5-C6 -22° | 0.000
2: H8-S1-C2-C3 68°; S1-C2-C3-C4 116°; C3-C4-C5-C6 145° | 0.002
3: H8-S1-C2-C3 -57°; S1-C2-C3-C4 118°; C3-C4-C5-C6 -90° | 0.005
4: H8-S1-C2-C3 57°; S1-C2-C3-C4 -116°; C3-C4-C5-C6 34° | 0.028
5: H8-S1-C2-C3 -163°; S1-C2-C3-C4 -111°; C3-C4-C5-C6 -42° | 0.074

17
SC/C=C/C1CC1 conformer 1, 0.000 eV
S 2.929 0.614 -1.806
C 1.200 0.198 -2.206
C 0.281 0.418 -1.055
C -0.405 -0.566 -0.469
C -1.299 -0.410 0.700
C -1.170 0.755 1.634
C -0.748 -0.614 2.091
H 3.035 -0.215 -0.762
H 1.144 -0.827 -2.566
H 0.958 0.862 -3.036
H 0.202 1.434 -0.686
H -0.308 -1.574 -0.864
H -2.303 -0.789 0.553
H -0.389 1.473 1.441
H -2.076 1.170 2.048
H 0.313 -0.802 2.171
H -1.364 -1.127 2.812

17
SC/C=C/C1CC1 conformer 2, 0.002 eV
S 2.981 -1.281 1.958
C 1.362 -1.758 1.264
C 0.442 -0.604 1.051
C 0.007 -0.218 -0.150
C -0.896 0.917 -0.392
C -0.717 1.732 -1.650
C -1.899 0.823 -1.516
H 2.524 -0.898 3.155
H 0.924 -2.510 1.918
H 1.597 -2.239 0.316
H 0.129 -0.058 1.935
H 0.334 -0.766 -1.030
H -1.210 1.457 0.491
H 0.077 1.432 -2.317
H -0.881 2.796 -1.585
H -1.903 -0.090 -2.092
H -2.870 1.267 -1.358

17
SC/C=C/C1CC1 conformer 3, 0.005 eV
S -0.847 -2.949 2.131
C -0.631 -1.140 2.104
C -0.040 -0.660 0.823
C -0.672 0.168 -0.011
C -0.129 0.684 -1.287
C 0.652 1.976 -1.296
C 1.342 0.670 -1.576
H -1.611 -3.014 1.035
H 0.034 -0.944 2.945
H -1.583 -0.653 2.307
H 0.941 -1.046 0.571
H -1.668 0.513 0.256
H -0.778 0.543 -2.142
H 0.496 2.660 -2.116
H 0.838 2.437 -0.338
H 2.005 0.287 -0.816
H 1.652 0.468 -2.590

17
SC/C=C/C1CC1 conformer 4, 0.028 eV
S 0.101 2.690 2.314
C -1.064 1.883 1.167
C -0.525 0.611 0.611
C -0.274 0.430 -0.688
C 0.284 -0.799 -1.298
C -0.063 -2.155 -0.730
C 1.319 -1.610 -0.555
H 1.112 2.778 1.443
H -1.335 2.575 0.373
H -1.950 1.706 1.778
H -0.310 -0.172 1.331
H -0.490 1.246 -1.370
H 0.401 -0.758 -2.370
H -0.719 -2.159 0.127
H -0.205 -2.969 -1.424
H 1.599 -1.243 0.421
H 2.118 -2.055 -1.128